Distorted molecules, calculated positions (Å) and forces (kJ/mol/Å, ±0.9). Atoms in the order of the SMILES, hydrogens last

# CC/N=C(\CP(C)C)OC

Energy above the relaxed shape: 94.1 kJ/mol

26
positions, forces
C 1.380 -2.427 1.779 -442.5 -143.7 -191.6
C 1.241 -1.663 0.437 200.1 -184.9 -56.0
N 1.219 -0.287 0.672 -425.6 392.4 45.1
C -0.009 0.331 0.704 332.5 -258.8 -78.2
C -1.372 -0.307 0.398 168.6 134.0 -83.4
P -1.936 -0.089 -1.412 -103.7 32.3 106.2
C -1.929 1.756 -1.540 95.7 47.4 13.6
C -0.464 -0.517 -2.360 62.8 204.7 51.8
O -0.073 1.644 0.902 -130.9 -20.1 53.0
C 1.113 2.312 1.271 -56.1 103.7 -79.1
H 2.160 -2.112 2.344 209.4 125.2 157.6
H 0.361 -2.312 2.333 182.4 -25.4 -58.8
H 1.534 -3.496 1.549 -19.7 31.7 22.5
H 0.467 -2.046 -0.250 -6.7 -6.3 62.1
H 2.203 -1.866 -0.131 -88.5 16.4 47.8
H -2.078 0.162 1.055 -59.1 5.7 17.8
H -1.283 -1.349 0.582 -23.1 -81.8 22.9
H -2.590 2.280 -0.831 15.4 -51.5 -18.5
H -0.896 2.133 -1.362 -62.1 -14.6 -5.9
H -2.206 2.073 -2.547 -11.0 -20.2 -1.7
H -0.370 -1.553 -2.386 40.1 -171.4 1.1
H 0.446 -0.006 -1.982 -35.4 -47.6 -17.9
H -0.645 -0.176 -3.361 -7.9 16.8 -59.4
H 0.804 3.371 1.460 40.3 -93.8 -19.1
H 1.737 2.207 0.397 79.2 35.4 16.1
H 1.540 1.860 2.135 46.0 -25.5 52.1

# ClC/C=C/C=C/c1ccccc1

Energy above the relaxed shape: 66.3 kJ/mol

23
positions, forces
Cl 2.662 -3.764 3.633 0.1 -0.4 0.1
C 1.901 -3.925 2.010 1.0 0.7 -2.0
C 1.816 -2.606 1.337 -0.8 -0.8 1.3
C 0.650 -2.033 1.004 0.0 -2.0 1.3
C 0.539 -0.751 0.345 -0.4 3.4 -2.1
C -0.644 -0.196 0.027 -4.7 0.1 0.1
C -0.859 1.095 -0.626 -12.1 37.2 -16.5
C 0.189 1.893 -1.103 -0.4 -3.0 0.9
C -0.069 3.114 -1.706 -39.0 -19.0 11.2
C -1.379 3.567 -1.850 -237.8 -27.1 30.1
C -2.550 2.826 -1.397 1031.7 -342.6 107.4
C -2.168 1.561 -0.780 -164.9 160.7 -71.6
H 2.527 -4.627 1.466 -0.4 1.2 1.1
H 0.918 -4.358 2.167 -0.3 -0.7 -0.3
H 2.751 -2.100 1.126 0.1 -0.3 -0.6
H -0.277 -2.547 1.238 -0.3 0.1 0.4
H 1.467 -0.237 0.120 0.5 0.2 -0.2
H -1.546 -0.744 0.284 -0.8 0.0 0.2
H 1.211 1.555 -1.010 2.3 -0.2 0.5
H 0.753 3.715 -2.069 -5.9 3.3 -1.2
H -1.576 4.519 -2.322 20.4 11.2 -7.1
H -3.448 3.125 -1.493 -596.4 198.6 -63.0
H -2.988 0.955 -0.417 8.0 -20.6 9.8

# CS(=O)(=O)CO/C=C/C(F)(F)F

Energy above the relaxed shape: 330.1 kJ/mol

19
positions, forces
C -1.114 -1.745 2.154 878.8 297.2 -98.2
S -0.487 -2.193 0.467 391.6 482.9 155.2
O 0.951 -1.657 0.354 -345.4 -236.3 52.0
O -0.903 -3.517 0.238 -21.7 -152.7 -84.4
C -1.286 -0.952 -0.588 3.8 -123.5 -12.1
O -1.030 0.344 -0.177 260.7 -109.7 -224.4
C 0.194 0.697 -0.870 -222.8 943.3 505.0
C 0.530 2.106 -0.552 129.8 -444.2 -268.3
C 1.928 2.681 -1.155 -587.5 -466.4 266.4
F 1.530 3.667 -1.926 216.9 103.3 -25.9
F 2.523 1.663 -1.813 57.1 158.7 -30.5
F 2.574 2.895 -0.010 160.2 173.0 -106.0
H -2.054 -1.922 2.145 -589.6 -137.2 70.7
H -0.773 -0.654 2.339 -115.6 -141.1 -65.9
H -0.347 -2.231 2.795 -124.3 -54.0 -14.6
H -2.297 -1.146 -0.540 -236.8 -25.4 34.5
H -1.011 -1.215 -1.614 38.1 24.6 10.3
H 0.843 0.122 -1.385 124.1 -234.0 -140.6
H 0.014 2.815 0.097 -17.4 -58.6 -23.3

# NCC[SiH2]c1ccc(C(F)(F)F)cc1

Energy above the relaxed shape: 371.6 kJ/mol

26
positions, forces
N -1.125 0.204 2.814 59.8 25.8 105.1
C -1.698 -0.922 2.075 -266.1 278.9 56.4
C -0.798 -2.011 2.114 308.5 -220.2 -312.8
Si 0.914 -1.539 1.356 201.6 -247.1 487.1
C 0.940 -0.490 0.026 -96.6 731.9 -360.2
C 0.749 0.976 0.155 -157.8 132.9 107.4
C 0.442 1.913 -0.918 167.7 -765.3 -189.6
C 0.443 1.310 -2.288 63.6 -309.4 527.6
C 0.231 2.178 -3.315 -51.2 498.3 -922.3
F 0.728 1.660 -4.675 -32.3 84.3 352.6
F -1.069 2.444 -3.754 167.4 -24.0 185.7
F 0.867 3.535 -3.257 -161.5 -378.9 47.3
C 0.605 -0.144 -2.462 71.9 352.4 -64.8
C 0.948 -0.819 -1.305 -72.8 -371.6 -132.6
H -0.901 -0.030 3.794 -13.9 -11.1 -78.4
H -1.723 1.013 2.884 -28.0 -4.3 -27.1
H -1.915 -0.501 1.068 6.4 -68.4 47.8
H -2.626 -1.284 2.545 -28.9 41.6 -38.0
H -0.636 -2.416 3.070 13.6 -48.7 128.1
H -1.114 -2.825 1.437 -19.8 12.0 46.7
H 1.760 -2.714 0.870 -72.4 20.5 32.0
H 1.841 -0.871 2.469 -97.0 -65.4 -96.4
H 0.582 1.433 1.199 67.5 -94.2 -151.4
H 0.387 2.908 -0.889 -34.4 351.7 76.1
H 0.680 -0.588 -3.509 -28.7 62.8 173.0
H 1.028 -1.898 -1.490 33.3 15.5 0.8